## Electron affinities of radicals (calculated, isolated molecules, 298.15 K, from a machine-learned potential, ±1.9 kJ/mol)

| radical | anion | electron affinity (kJ/mol) |
| --- | --- | --- |
| O=C[CH]C(O)C1CC1 | O=C[CH-]C(O)C1CC1 | 221.4 |
| O=C[CH]C(O)C1CCC1 | O=C[CH-]C(O)C1CCC1 | 223.2 |
| [O]C(CC=O)C1CC1 | O=CCC([O-])C1CC1 | 243.2 |
| [O]C(CC=O)C1CCC1 | O=CCC([O-])C1CCC1 | 246.6 |
| O=C[CH]C(O)C(F)F | O=C[CH-]C(O)C(F)F | 259.9 |
| [O]C(CC=O)C(F)F | O=CCC([O-])C(F)F | 282.9 |